# Computed bonds broken and formed (gas phase, 298.15 K, bond dissociation enthalpies in kcal/mol, ±0.5 kcal/mol)

CCCOC(=O)C=CCN + Br -> NCC=CBr + CCCOC=O; broken C-C in CCCOC(=O)C=CCN 106.2, Br-H in Br 87.2; formed C-Br in NCC=CBr 80.5, C-H in CCCOC=O 98.8; ΔH 193.4 - 179.3 = 14.1 kcal/mol

CCCOC(=O)C=Cc1ccc(N)cc1 + N -> Nc1ccc(N)cc1 + C=CC(=O)OCCC; broken C-C in CCCOC(=O)C=Cc1ccc(N)cc1 120.8, N-H in N 107.2; formed C-N in Nc1ccc(N)cc1 102.8, C-H in C=CC(=O)OCCC 112.2; ΔH 228.0 - 215.0 = 13.0 kcal/mol

CCOC(=O)C=CCOC + C -> CCOC + C=CC(=O)OCC; broken C-C in CCOC(=O)C=CCOC 99.3, C-H in C 104.7; formed C-C in CCOC 87.2, C-H in C=CC(=O)OCC 112.3; ΔH 204.0 - 199.5 = 4.5 kcal/mol